**Calculated conformers of C/C(=C(/S)c1cnon1)[C@H]1CC[C@@H](S(C)(=O)=O)N1 (isolated molecules, atoms numbered as in the SMILES, hydrogens last, ±0.004 eV)**

conformer: shape | relative energy (eV)
- 1: C2-C3-S4-H22 174°; C2-C3-C5-C6 -25°; C1-C2-C10-C11 -77°; C12-C13-S14-C15 171° | 0.000
- 2: C2-C3-S4-H22 -166°; C2-C3-C5-C6 -47°; C1-C2-C10-C11 -34°; C12-C13-S14-C15 173° | 0.094
- 3: C2-C3-S4-H22 178°; C2-C3-C5-C6 -31°; C1-C2-C10-C11 -78°; C12-C13-S14-C15 -84° | 0.104
- 4: C2-C3-S4-H22 138°; C2-C3-C5-C6 137°; C1-C2-C10-C11 -75°; C12-C13-S14-C15 59° | 0.114
- 5: C2-C3-S4-H22 35°; C2-C3-C5-C6 -142°; C1-C2-C10-C11 -20°; C12-C13-S14-C15 -173° | 0.127